Geometry (computed, isolated molecules, Å, at the energy minimum):

CN/C(O)=C(\Br)c1ccc(OCOC)c(NC)n1, C11H16BrN3O3

Rotational constants (GHz): 0.532, 0.171, 0.133

34
C11H16BrN3O3
C -2.125 -0.303 -0.103
H 4.414 -0.090 3.572
H 2.801 0.334 -1.284
H 0.577 -0.731 -2.857
H -3.280 -1.759 -2.067
O -3.861 0.083 -2.552
O -1.628 -0.609 -2.493
C 0.434 0.112 2.628
C -1.273 -0.417 -1.177
H -3.683 0.805 -4.488
H -2.974 -1.299 -3.780
C -1.599 -0.129 1.181
H 4.094 0.637 5.148
N 0.977 -0.396 -2.000
C -3.648 1.158 -3.454
C 2.399 -0.542 -1.791
N 0.611 -0.173 0.273
H 2.067 -0.037 0.973
C 3.812 0.643 4.099
C -0.221 -0.066 1.349
O 2.645 0.087 1.785
H -3.194 -0.325 -0.248
C 0.116 -0.333 -0.945
H 2.881 -0.627 -2.761
C -2.970 -0.961 -2.741
H 1.810 0.540 4.778
H -4.451 1.869 -3.287
N 2.409 0.292 4.011
H 4.024 1.628 3.679
H -2.688 1.640 -3.270
H -2.259 -0.037 2.027
H 2.641 -1.423 -1.192
Br -0.647 0.254 4.177
C 1.793 0.173 2.807

CN[C@@H](O)[C@@H](C#N)c1cnns1, C6H8N4OS

Rotational constants (GHz): 1.089, 0.688, 0.536

20
C6H8N4OS
H -1.282 1.972 -2.392
C 0.751 -0.614 1.244
N -0.027 1.108 -0.968
H -0.792 0.800 1.547
N 2.916 -0.624 2.022
H -1.622 -1.616 -1.066
N 2.932 -1.720 1.347
C 1.713 0.016 1.988
H 0.921 0.766 -0.878
H 0.434 2.291 -2.618
H 1.592 0.942 2.528
H -0.237 0.708 -3.061
C -1.639 -1.106 1.500
C -0.652 -0.138 1.008
H -1.952 0.534 -0.574
N -2.440 -1.877 1.815
S 1.451 -2.022 0.611
O -0.839 -1.080 -1.226
C -0.288 1.527 -2.342
C -0.939 0.133 -0.488

CN[C@@H](O)[C@@H]([C@H](C)c1scnc1C(F)(F)F)S(=O)(=O)CC#N, C11H14F3N3O3S2

Rotational constants (GHz): 0.319, 0.227, 0.178

36
C11H14F3N3O3S2
C -0.506 0.435 -1.128
H 0.978 2.260 3.256
C 2.614 -2.611 0.149
H -0.728 2.719 3.072
H 0.484 3.389 1.984
F -0.956 -2.868 0.510
O 3.306 0.220 -0.702
C 1.103 1.032 0.858
H 1.385 -2.592 -1.564
F -2.626 -3.431 -0.722
H -0.544 2.567 -0.705
N -3.620 -1.172 0.346
H -0.440 -0.166 -2.033
O 1.819 -0.085 -2.658
H 0.478 -0.921 0.282
C -1.740 -2.475 -0.509
O 2.047 0.456 1.738
H 3.121 -2.359 -1.880
C -1.827 0.081 -0.487
H -0.416 0.605 2.082
C -2.383 -1.149 -0.238
C 0.192 2.496 2.537
H 2.886 0.377 1.270
F -0.936 -2.421 -1.593
N -0.064 1.417 1.587
S -2.950 1.274 0.028
H -4.990 0.291 0.966
C 0.689 0.020 -0.232
C -4.034 0.047 0.529
C 2.304 -2.144 -1.192
C -0.434 1.898 -1.557
S 2.127 -0.356 -1.286
H -1.225 2.113 -2.274
H 1.520 1.928 0.391
H 0.518 2.097 -2.046
N 2.851 -2.973 1.221

CN[C@@H](O)[C@H]([C@H](C)c1scnc1C(F)(F)F)S(=O)(=O)CC#N, C11H14F3N3O3S2

Rotational constants (GHz): 0.327, 0.213, 0.175

36
C11H14F3N3O3S2
C 2.768 -2.160 1.174
H -3.061 0.735 0.147
H 1.127 -0.169 0.728
C 1.502 -2.870 1.231
C 0.126 -0.495 0.435
N 2.398 2.590 -2.134
S 1.754 0.181 -2.735
H -1.712 0.419 -2.430
O 0.992 -2.313 -1.251
C -1.306 -0.331 -1.754
C -0.794 -0.275 1.654
C -0.329 0.348 -0.788
H -0.817 -1.100 -2.346
O -0.190 -0.984 2.725
H -2.130 -0.795 -1.216
F 0.739 2.682 0.881
H -4.130 0.023 1.356
H -2.300 -1.510 1.055
N -2.172 -0.639 1.551
O -0.896 -2.934 0.234
H 1.621 -3.913 0.941
C 1.346 2.227 -1.344
F 1.541 4.311 -0.280
C -3.123 0.397 1.185
C 0.805 3.218 -0.356
S 0.336 -2.229 0.021
H -0.896 -1.109 3.367
C 2.704 1.596 -2.919
H -0.757 0.801 1.854
H -2.976 1.260 1.833
C 0.838 0.965 -1.512
N 3.752 -1.556 1.119
F -0.451 3.591 -0.663
H 1.045 -2.782 2.212
H 3.510 1.633 -3.634
H -0.864 1.186 -0.339

CN[C@@H](O)[C@@]1(Cl)CNC[C@@]1(C)NC(=O)Nc1cccnc1C(=O)O, C14H20ClN5O4

Rotational constants (GHz): 0.416, 0.117, 0.109

44
C14H20ClN5O4
H 2.187 -1.521 1.667
C 0.691 3.533 -2.044
C 1.409 3.331 0.232
C -0.910 -1.377 2.007
C 1.294 5.441 -0.915
H -4.197 -1.057 2.698
N 0.739 1.345 -1.063
H -1.959 -1.578 -0.422
H -1.148 -3.913 -1.710
H 2.182 -3.259 1.338
O -0.011 1.838 -3.588
C 0.793 -2.152 0.146
H 1.418 6.514 -0.942
Cl -0.410 -4.021 1.768
N 0.860 4.861 -2.026
C 0.638 -3.196 -0.959
C 0.200 3.010 -3.356
C 2.107 -2.271 0.890
H -2.348 -3.226 0.080
H 0.430 1.071 -1.989
C 1.578 4.702 0.230
H 1.624 2.733 1.100
H -0.273 -0.952 3.746
H 0.251 4.789 -3.835
N -2.185 -1.571 2.646
N -0.769 -3.050 -1.356
O 1.384 0.616 1.021
C 0.967 0.372 -0.094
H 1.305 -2.977 -1.792
O 0.007 3.949 -4.272
C -0.524 -2.416 0.946
C 0.950 2.702 -0.938
H -3.660 -1.480 1.071
C -1.535 -2.559 -0.194
N 0.655 -0.872 -0.558
H -2.313 -2.544 2.893
H -0.946 -0.404 1.503
H -3.171 0.053 1.801
O 0.099 -1.402 2.983
H 2.924 -2.144 0.179
H 0.881 -4.181 -0.559
H 1.933 5.203 1.119
C -3.359 -1.000 2.007
H 0.212 -0.942 -1.461